Bond strengths (computed, isolated molecules, 298.15 K, ±2 kJ/mol)

O=C(O)c1ccn[nH]1:

| bond | radicals formed | bond dissociation enthalpy (kJ/mol) |
| --- | --- | --- |
| C-O | O=[C]c1ccn[nH]1 + hydroxyl radical, [OH] | 462.5 |
| C-C | O=[C]O + [c]1ccn[nH]1 | 477.4 |
| O-H | [O]C(=O)c1ccn[nH]1 + hydrogen atom, [H] | 468.8 |
| C-H | O=C(O)c1[c]cn[nH]1 + hydrogen atom, [H] | 508.3 |
| C-H | O=C(O)c1c[c]n[nH]1 + hydrogen atom, [H] | 494.2 |
| N-H | O=C(O)C1=CC=N[N]1 + hydrogen atom, [H] | 473.6 |

O=Cc1cc(C(F)(F)F)[nH]n1:

| bond | radicals formed | bond dissociation enthalpy (kJ/mol) |
| --- | --- | --- |
| C-C | formyl radical, [CH]=O + FC(F)(F)c1c[c]n[nH]1 | 433.6 |
| C-C | O=Cc1c[c][nH]n1 + F[C](F)F | 475.5 |
| C-F | O=Cc1cc([C](F)F)[nH]n1 + fluorine atom, [F] | 499.7 |
| C-H | O=[C]c1cc(C(F)(F)F)[nH]n1 + hydrogen atom, [H] | 387.2 |
| C-H | O=Cc1[c]c(C(F)(F)F)[nH]n1 + hydrogen atom, [H] | 515.2 |
| N-H | O=CC1=N[N]C(C(F)(F)F)=C1 + hydrogen atom, [H] | 467.0 |

O=Cc1cc(C(F)(F)F)n[nH]1:

| bond | radicals formed | bond dissociation enthalpy (kJ/mol) |
| --- | --- | --- |
| C-C | formyl radical, [CH]=O + FC(F)(F)c1c[c][nH]n1 | 444.1 |
| C-C | O=Cc1c[c]n[nH]1 + F[C](F)F | 474.4 |
| C-F | O=Cc1cc([C](F)F)n[nH]1 + fluorine atom, [F] | 506.9 |
| C-H | O=[C]c1cc(C(F)(F)F)n[nH]1 + hydrogen atom, [H] | 387.9 |
| C-H | O=Cc1[c]c(C(F)(F)F)n[nH]1 + hydrogen atom, [H] | 511.9 |
| N-H | O=CC1=CC(C(F)(F)F)=N[N]1 + hydrogen atom, [H] | 479.6 |

O=Cc1cc(C2CO2)[nH]n1:

| bond | radicals formed | bond dissociation enthalpy (kJ/mol) |
| --- | --- | --- |
| C-C | formyl radical, [CH]=O + [c]1cc(C2CO2)[nH]n1 | 436.0 |
| C-C | O=Cc1c[c][nH]n1 + [CH]1CO1 | 490.7 |
| C-H | O=[C]c1cc(C2CO2)[nH]n1 + hydrogen atom, [H] | 386.1 |
| C-H | O=Cc1[c]c(C2CO2)[nH]n1 + hydrogen atom, [H] | 511.3 |
| C-H | O=Cc1cc([C]2CO2)[nH]n1 + hydrogen atom, [H] | 415.4 |
| C-H | O=Cc1cc(C2[CH]O2)[nH]n1 + hydrogen atom, [H] | 437.7 |
| N-H | O=CC1=N[N]C(C2CO2)=C1 + hydrogen atom, [H] | 453.7 |